## Electron affinities of radicals, calculated (isolated molecules, 298.15 K, machine-learned potential, ±0.5 kcal/mol)

radical: anion; electron affinity (kcal/mol)
- CO[C](O)C(=O)OCBr: CO[C-](O)C(=O)OCBr; 36.8
- COC([O])C(=O)OCBr: COC([O-])C(=O)OCBr; 75.9